Calculated enthalpies of isomers of C3H9BO3Si (isolated molecules, 298.15 K, machine-learned potential, ±0.8 kJ/mol):

| isomer | relative enthalpy (kJ/mol) |
| --- | --- |
| OB(O)[C@@H](O)/C=C/[SiH3] | 0 |
| OB(O)[C@@H](O)/C=C\[SiH3] | 11 |